**Enthalpies of isomers, calculated (isolated molecules, 298.15 K, ±0.01 eV)**

C3H4F2N2O2:

isomer: relative enthalpy (eV)
O=[N+]([O-])C/N=C/C(F)F: 0.000
O=[N+]([O-])C/N=C\C(F)F: 0.140

C10H12N2O2S2:

O=[N+]([O-])[C@H]1SCSC[C@@H]1Nc1ccccc1: 0.000
O=[N+]([O-])[C@H]1SCSC[C@H]1Nc1ccccc1: 0.093